Calculated torsional profiles (gas phase, the rest relaxed at each angle, atoms numbered as in the SMILES, hydrogens last, machine-learned potential, ±0.004 eV):

CC[C@@H](C)[C@@H]1CO1:

{"c1_c2_c3_c4_angle_degrees": 0, "energy_ev": 0.218}
{"c1_c2_c3_c4_angle_degrees": 60, "energy_ev": 0.002}
{"c1_c2_c3_c4_angle_degrees": 120, "energy_ev": 0.120}
{"c1_c2_c3_c4_angle_degrees": 180, "energy_ev": 0.000}
{"c1_c2_c3_c4_angle_degrees": 240, "energy_ev": 0.188}
{"c1_c2_c3_c4_angle_degrees": 300, "energy_ev": 0.030}

C[C@@](O)(Cl)C#N:

{"c1_c2_o3_h10_angle_degrees": 0, "energy_ev": 0.159}
{"c1_c2_o3_h10_angle_degrees": 60, "energy_ev": 0.080}
{"c1_c2_o3_h10_angle_degrees": 120, "energy_ev": 0.122}
{"c1_c2_o3_h10_angle_degrees": 180, "energy_ev": 0.000}
{"c1_c2_o3_h10_angle_degrees": 240, "energy_ev": 0.136}
{"c1_c2_o3_h10_angle_degrees": 300, "energy_ev": 0.174}

CC(C)c1ccc([SiH3])[nH]1:

{"c1_c2_c4_c5_angle_degrees": 0, "energy_ev": 0.001}
{"c1_c2_c4_c5_angle_degrees": 60, "energy_ev": 0.022}
{"c1_c2_c4_c5_angle_degrees": 120, "energy_ev": 0.000}
{"c1_c2_c4_c5_angle_degrees": 180, "energy_ev": 0.033}
{"c1_c2_c4_c5_angle_degrees": 240, "energy_ev": 0.000}
{"c1_c2_c4_c5_angle_degrees": 300, "energy_ev": 0.022}